Calculated bonds broken and formed (gas phase, 298.15 K, bond dissociation enthalpies in kJ/mol, from a machine-learned potential, ±2 kJ/mol):

O=C(O)c1ccccc1C(=O)O + CCl -> Cc1ccccc1C(=O)O + O=C(O)Cl: ΔH -10.9 kJ/mol
  broken: C-C in O=C(O)c1ccccc1C(=O)O 421.8, C-Cl in CCl 349.7
  formed: C-C in Cc1ccccc1C(=O)O 430.4, C-Cl in O=C(O)Cl 352.0

CC(=O)Oc1cnccc1C(N)=O + C -> COC(C)=O + NC(=O)c1ccncc1: ΔH 16.6 kJ/mol
  broken: O-C in CC(=O)Oc1cnccc1C(N)=O 409.4, C-H in C 438.0
  formed: O-C in COC(C)=O 364.8, C-H in NC(=O)c1ccncc1 466.0